## Calculated deprotonation enthalpies (gas phase, 298.15 K, ±0.6 kcal/mol)

### NN1CCC(C(=O)O)CC1=O

ion formed: atom, deprotonation enthalpy (kcal/mol)
- NN1CCC(C(=O)[O-])CC1=O: O, 335.3
- NN1CC[C-](C(=O)O)CC1=O: C, 358.5
- NN1CCC(C(=O)O)[CH-]C1=O: C, 364.8
- [NH-]N1CCC(C(=O)O)CC1=O: N, 373.0

### O=[N+]([O-])c1cccc(S(=O)(=O)NCC2CC2)c1

- O=[N+]([O-])c1cccc(S(=O)(=O)[N-]CC2CC2)c1: N, 334.1